Calculated bond dissociation enthalpies (isolated molecules, 298.15 K, ±1.8 kJ/mol)

CC=NCC#N:

bond: radicals formed | bond dissociation enthalpy (kJ/mol)
- C-N: CC=[N] + [CH2]C#N | 273
- C-H: CC=N[CH]C#N + hydrogen atom, [H] | 348
- C-H: [CH2]C=NCC#N + hydrogen atom, [H] | 384
- C-C: methyl radical, [CH3] + [CH]=NCC#N | 389
- C-H: C[C]=NCC#N + hydrogen atom, [H] | 409
- C-C: [CH2]N=CC + [C]#N | 443

CC=NCC(C)C:

- C-N: CC=[N] + [CH2]C(C)C | 317
- C-C: [CH2]N=CC + isopropyl radical, C[CH]C | 323
- C-H: CC=N[CH]C(C)C + hydrogen atom, [H] | 365
- C-C: C[CH]CN=CC + methyl radical, [CH3] | 376
- C-C: methyl radical, [CH3] + [CH]=NCC(C)C | 380
- C-H: [CH2]C=NCC(C)C + hydrogen atom, [H] | 380
- C-H: C[C]=NCC(C)C + hydrogen atom, [H] | 405
- C-H: CC=NC[C](C)C + hydrogen atom, [H] | 410
- C-H: [CH2]C(C)CN=CC + hydrogen atom, [H] | 425

CC=NCF:

- C-N: CC=[N] + [CH2]F | 339
- C-H: CC=N[CH]F + hydrogen atom, [H] | 359
- C-H: [CH2]C=NCF + hydrogen atom, [H] | 382
- C-C: methyl radical, [CH3] + [CH]=NCF | 393
- C-H: C[C]=NCF + hydrogen atom, [H] | 416
- C-F: [CH2]N=CC + fluorine atom, [F] | 440

CC=NCN(C)C:

- C-N: CC=[N] + [CH2]N(C)C | 287
- C-N: [CH2]N=CC + C[N]C | 292
- C-H: CC=N[CH]N(C)C + hydrogen atom, [H] | 328
- C-N: CC=NC[N]C + methyl radical, [CH3] | 338
- C-C: methyl radical, [CH3] + [CH]=NCN(C)C | 378
- C-H: [CH2]C=NCN(C)C + hydrogen atom, [H] | 381
- C-H: [CH2]N(C)CN=CC + hydrogen atom, [H] | 396
- C-H: C[C]=NCN(C)C + hydrogen atom, [H] | 403